Reaction enthalpies from bond strengths (computed, isolated molecules, 298.15 K, bond dissociation enthalpies in kJ/mol, machine-learned potential, ±2 kJ/mol):

FCOCOCc1ccc(Cl)cc1 + O (water) -> OCOCOCc1ccc(Cl)cc1 + F (hydrogen fluoride)
Broken: C-F in FCOCOCc1ccc(Cl)cc1 485.0, O-H in O (water) 496.4
Formed: C-O in OCOCOCc1ccc(Cl)cc1 412.9, F-H in F (hydrogen fluoride) 570.3
ΔH = 981.4 - 983.2 = -1.8 kJ/mol

N#CCCOCOCCN + Br (hydrogen bromide) -> N#CCBr + COCOCCN
Broken: C-C in N#CCCOCOCCN 339.6, Br-H in Br (hydrogen bromide) 364.7
Formed: C-Br in N#CCBr 242.7, C-H in COCOCCN 411.3
ΔH = 704.3 - 654.0 = 50.3 kJ/mol

NCOCOCBr + OO (hydrogen peroxide) -> NCOCO + OOCBr
Broken: C-O in NCOCOCBr 369.4, O-O in OO (hydrogen peroxide) 209.5
Formed: C-O in NCOCO 406.6, O-O in OOCBr 183.8
ΔH = 578.9 - 590.4 = -11.5 kJ/mol

NCOCOCO + F (hydrogen fluoride) -> NCOCF + OCO
Broken: C-O in NCOCOCO 366.1, F-H in F (hydrogen fluoride) 570.3
Formed: C-F in NCOCF 484.7, O-H in OCO 439.4
ΔH = 936.4 - 924.1 = 12.3 kJ/mol